**Interaction energies (calculated, gas phase, molecules kept rigid in the shapes that they have in contact, zero with the same shapes far apart, ±0.4 kJ/mol)**

C=C[Si](C)(C)C and O (water), Si···O:

distance (Å)	energy (kJ/mol)
3.26	-9.9
3.46	-15.5
3.66	-16.8
3.86	-15.9
4.06	-14.1
4.36	-10.9
4.66	-8.0
5.16	-4.6
5.66	-2.7
6.66	-1.0
7.66	-0.4
9.66	-0.1

Cc1ccccc1 (toluene) and NC(N)=O (urea), C···N:

distance (Å)	energy (kJ/mol)
3.07	-12.6
3.27	-22.9
3.47	-25.2
3.67	-23.8
3.87	-21.0
4.17	-16.3
4.47	-12.3
4.97	-7.4
5.47	-4.5
6.47	-1.7
7.47	-0.7
9.47	-0.1

NC(=O)NS and C=C (ethylene), N···C:

distance (Å)	energy (kJ/mol)
3.06	-8.1
3.26	-14.9
3.46	-16.5
3.66	-15.6
3.86	-13.7
4.16	-10.6
4.46	-7.9
4.96	-4.7
5.46	-2.8
6.46	-1.1
7.46	-0.5
9.46	-0.2